Conformers of N[C@@H](O)/C=C/[C@H]1CO1 (calculated, gas phase, atoms numbered as in the SMILES, hydrogens last, from a machine-learned potential, ±0.1 kcal/mol):

conformer,shape,relative energy (kcal/mol)
1,H9-N1-C2-O3 159°; N1-C2-O3-H12 -38°; N1-C2-C4-C5 -118°; C4-C5-C6-C7 -72°,0.00
2,H9-N1-C2-O3 168°; N1-C2-O3-H12 -39°; N1-C2-C4-C5 116°; C4-C5-C6-C7 -67°,0.24
3,H9-N1-C2-O3 62°; N1-C2-O3-H12 169°; N1-C2-C4-C5 14°; C4-C5-C6-C7 -70°,0.48
4,H9-N1-C2-O3 54°; N1-C2-O3-H12 71°; N1-C2-C4-C5 10°; C4-C5-C6-C7 38°,1.15
5,H9-N1-C2-O3 56°; N1-C2-O3-H12 -174°; N1-C2-C4-C5 -116°; C4-C5-C6-C7 37°,1.32